Proton affinities of OCCNc1ccccc1 (computed, gas phase, 298.15 K, from a machine-learned potential, ±0.5 kcal/mol)

| ion formed | atom | proton affinity (kcal/mol) |
| --- | --- | --- |
| OCC[NH2+]c1ccccc1 | N | 224.2 |